Computed geometry (gas phase, Å, at the energy minimum)

33
C12H19FO
H -1.588 1.291 0.264
C -0.299 3.018 0.354
C -0.620 -1.685 -0.736
H -0.547 1.273 2.822
C 0.460 0.640 -0.045
C -0.677 -0.685 1.832
H 1.185 1.854 -2.521
H 1.397 -1.034 -0.980
C 0.253 -0.069 -2.453
C 0.406 -0.573 -1.027
H 1.394 1.171 -0.256
H 0.162 -2.563 2.495
H 1.250 0.946 -4.040
H -1.133 3.716 0.292
H 0.537 3.444 -0.202
O -0.686 -0.376 -3.155
H -0.687 -2.279 -1.647
H 2.319 0.520 -2.673
C 0.005 0.356 2.679
H 0.609 0.054 3.522
C -0.674 1.652 -0.211
H 1.426 -0.634 1.400
H -0.924 1.762 -1.269
C 1.327 0.865 -2.960
H -1.595 -0.306 1.406
C 0.548 -0.003 1.318
F 1.067 -2.967 0.346
H -1.618 -1.271 -0.588
C -0.301 -2.658 0.412
H 0.006 2.945 1.397
H -1.564 -2.622 2.168
C -0.621 -2.182 1.839
H -0.816 -3.599 0.216
SMILES: CC[C@H]1[C@H]2C[C@@H]2C[C@H](F)C[C@H]1C(C)=O

40
C15H18N2O5
N -3.330 -1.756 -3.188
C -2.012 -1.777 -3.344
C 2.480 3.285 -0.506
C -3.754 -1.594 -1.931
H 4.160 -1.281 -1.272
H 3.996 0.365 -0.685
H 3.035 1.652 1.457
H -4.827 -1.588 -1.788
H 0.209 2.418 1.672
H 2.214 -2.015 0.067
H 0.361 -1.363 2.137
H 1.744 -0.688 -0.967
O -2.852 -2.020 1.441
C 1.757 1.997 -0.219
C -1.539 -1.469 -1.166
H 3.553 3.097 -0.564
H -5.453 -0.839 0.211
O 0.951 1.525 -0.992
C 3.829 -0.682 -0.426
O -1.456 0.584 0.583
H 1.390 2.317 2.998
C 2.362 -0.948 -0.113
H 2.323 3.988 0.314
H -4.868 -0.579 1.871
H 4.468 -0.920 0.426
C 0.967 1.791 2.146
O 0.354 0.604 2.642
C 1.917 -0.192 1.132
H -4.356 0.498 0.543
H 2.545 -0.532 1.961
C -4.605 -0.527 0.819
C -0.623 -0.271 0.633
O -0.566 -1.341 -0.216
H 2.127 3.713 -1.438
C 2.046 1.346 1.120
C 0.488 -0.390 1.660
C -2.900 -1.465 -0.844
H -1.641 -1.922 -4.349
C -3.408 -1.396 0.564
N -1.087 -1.626 -2.392
SMILES: CC[C@@H]1[C@H](C(=O)Oc2ncncc2C(C)=O)OC[C@@H]1C(C)=O

43
C10H19FN4O8S
H -0.098 -1.741 0.414
H -2.479 2.475 1.824
C -0.684 1.826 1.591
H -2.085 -1.688 -1.567
H -0.936 -3.743 -0.738
H -3.975 0.540 2.179
H -0.237 2.147 -0.473
H 1.549 0.399 1.252
O -3.310 1.099 2.597
H 0.499 -3.325 -1.677
H 2.901 1.262 -2.419
H -2.072 0.483 -0.235
O -2.322 -2.374 1.065
H 3.024 2.884 -1.939
C -1.576 -0.245 0.405
N 2.244 -1.136 -2.389
C -0.583 -3.209 -1.620
S 2.911 1.523 -0.200
N -2.204 0.195 2.778
N 2.628 1.974 -1.753
H 3.388 -2.044 -3.528
H -0.343 -0.201 2.151
H 0.510 0.424 -1.621
C 1.825 -1.124 -1.192
O 3.174 -2.152 -2.599
H -1.013 -3.684 -2.500
O 3.838 0.438 -0.153
O -3.819 -0.883 0.601
O 3.158 2.726 0.529
C 1.310 0.868 0.294
C 0.316 2.011 0.456
N -2.659 -1.263 0.712
H -0.661 -1.226 -2.454
C -1.178 0.378 1.751
C -0.995 -1.744 -1.553
H 0.142 3.014 2.872
F 2.235 -1.997 -0.283
O -0.087 2.081 2.846
H -1.805 0.507 3.656
C 0.781 -0.153 -0.736
H 0.840 2.944 0.655
O -1.701 2.736 1.309
C -0.448 -1.001 -0.308
SMILES: CC[C@H]1[C@H](/C(F)=N/O)[C@@H](S(N)(=O)=O)CC(O)(O)[C@@H](NO)[C@@H]1[N+](=O)[O-]

43
C10H19FN4O8S
C 2.467 -0.821 0.464
C 0.059 -1.211 -0.149
O -2.241 -2.974 -1.325
H -2.363 2.930 1.070
C -1.727 0.498 0.385
H -1.410 -0.397 -1.569
H 0.178 3.860 -0.157
H -3.188 -2.673 1.632
H 0.005 -1.510 0.897
H 0.149 4.185 -2.686
H 1.470 -1.258 2.357
H 2.597 -1.862 0.164
H 0.812 -4.645 0.981
H 3.372 -0.306 0.141
O -3.874 -1.375 -0.360
O 2.829 2.565 0.764
C -1.399 1.856 -0.210
O -0.455 3.931 -1.985
H -2.804 0.494 0.549
H -1.675 -3.298 1.193
O -2.366 2.107 -1.185
O 0.521 -3.741 0.837
N 2.382 1.916 -0.167
C 0.016 1.963 -0.815
C -1.337 -0.670 -0.514
C 2.355 -0.743 1.983
N -2.310 -2.509 1.161
H -2.059 2.860 -1.708
N 0.427 3.353 -1.002
S -2.576 -1.969 -0.369
O -1.441 2.831 0.814
H 3.220 -1.221 2.439
O 2.917 1.771 -1.251
F 0.539 -2.228 -2.246
C 1.048 1.233 0.053
C 1.268 -0.243 -0.315
H 0.005 1.507 -1.805
H -1.238 0.399 1.353
H 2.333 0.287 2.337
C 0.423 -2.436 -0.938
N 0.697 -3.612 -0.557
H 0.845 1.389 1.109
H 1.531 -0.228 -1.374
SMILES: CC[C@H]1[C@H](/C(F)=N\O)[C@@H](S(N)(=O)=O)CC(O)(O)[C@@H](NO)[C@@H]1[N+](=O)[O-]

40
C11H20BBrN2O5
H -2.802 0.307 0.980
H 1.914 -1.854 0.837
H 2.145 -0.196 2.267
N 0.658 -1.056 -2.772
B -2.417 1.338 -0.620
H -1.449 -3.239 1.266
H -2.935 2.031 -2.671
C -2.287 1.291 -2.194
O -0.979 0.707 2.137
H 0.257 -3.479 1.633
C -0.516 -2.723 1.487
N 0.266 -0.104 3.818
H 1.122 -0.512 4.138
H -0.504 -0.002 4.454
H -0.295 -1.585 -4.274
H -0.578 1.360 -3.566
H -0.644 2.668 -2.363
H -0.074 -2.368 -0.574
C 0.087 0.240 2.522
H 2.475 -1.135 -1.226
H -0.938 -1.055 0.185
H 0.697 1.758 0.471
Br 4.273 0.444 0.264
H -2.558 0.309 -2.579
C 1.619 1.325 0.859
C 1.763 -0.451 -0.774
C 1.293 0.042 1.628
H 2.559 1.580 -1.110
O -1.929 2.437 0.027
O -2.942 0.260 0.030
O 0.040 0.943 -1.614
C 0.731 -0.177 -1.844
C 2.439 0.845 -0.322
C 1.196 -1.087 0.540
C -0.850 1.616 -2.550
C -0.145 -1.785 0.346
H -0.651 -2.199 2.432
O -0.386 -0.825 -3.696
H 2.136 2.065 1.466
H -1.788 2.267 0.964
SMILES: CC[C@H]1[C@@H](/C(=N/O)OCCB(O)O)[C@H](Br)C[C@H]1C(N)=O